Electron affinities of radicals (calculated, isolated molecules, 298.15 K, from a machine-learned potential, ±0.5 kcal/mol)

| radical | anion | electron affinity (kcal/mol) |
| --- | --- | --- |
| CCC1=Cc2cccc(C3CC3)c2[N]1 | CCc1cc2cccc(C3CC3)c2[n-]1 | 56.4 |
| CS(=O)(=O)C(CBr)CC[O] | CS(=O)(=O)C(CBr)CC[O-] | 65.4 |
| [CH2]S(=O)(=O)C(CBr)CCO | [CH2-]S(=O)(=O)C(CBr)CCO | 66.9 |